Tautomers (computed, isolated molecules, 298.15 K, ±0.7 kcal/mol)

| tautomer A | tautomer B | ΔH (A to B) (kcal/mol) | ΔG (A to B) (kcal/mol) |
| --- | --- | --- | --- |
| CCc1cccc(C(=O)NCC(C)=O)c1 | C=C(O)CN=C(O)c1cccc(CC)c1 | 26.1 | 27.2 |
| CCc1cccc(C(=O)NCC(C)=O)c1 | CCc1cccc(C(O)=NC=C(C)O)c1 | 17.3 | 18.3 |
| CCc1cccc(C(=O)NCC(C)=O)c1 | C=C(O)CNC(=O)c1cccc(CC)c1 | 10.3 | 12.0 |
| CCc1cccc(C(=O)NCC(C)=O)c1 | CCc1cccc(C(=O)NC=C(C)O)c1 | 7.0 | 8.6 |
| CCc1cccc(C(=O)NCC(F)(F)F)c1 | CCc1cccc(C(O)=NCC(F)(F)F)c1 | 13.8 | 14.3 |